Enthalpies of homolysis, computed (isolated molecules, 298.15 K, from a machine-learned potential, ±0.6 kcal/mol)

CCC(CC(=O)OC)C(=O)NCS(C)(=O)=O

| bond | radicals formed | enthalpy of homolysis (kcal/mol) |
| --- | --- | --- |
| N-H | CCC(CC(=O)OC)C(=O)[N]CS(C)(=O)=O + [H] | 110.0 |
| C-H | [CH2]S(=O)(=O)CNC(=O)C(CC)CC(=O)OC + [H] | 103.4 |
| C-O | CCC(C[C]=O)C(=O)NCS(C)(=O)=O + C[O] | 101.4 |
| C-H | [CH2]CC(CC(=O)OC)C(=O)NCS(C)(=O)=O + [H] | 100.8 |
| C-N | CCC([C]=O)CC(=O)OC + CS(=O)(=O)C[NH] | 100.0 |
| C-N | CCC(CC(=O)OC)C([NH])=O + [CH2]S(C)(=O)=O | 99.6 |
| C-H | C[CH]C(CC(=O)OC)C(=O)NCS(C)(=O)=O + [H] | 99.0 |
| C-H | [CH2]OC(=O)CC(CC)C(=O)NCS(C)(=O)=O + [H] | 98.3 |
| C-C | [CH2]C(CC)C(=O)NCS(C)(=O)=O + CO[C]=O | 94.8 |
| C-H | CCC([CH]C(=O)OC)C(=O)NCS(C)(=O)=O + [H] | 93.3 |
| C-H | CCC(CC(=O)OC)C(=O)N[CH]S(C)(=O)=O + [H] | 93.0 |
| C-H | CC[C](CC(=O)OC)C(=O)NCS(C)(=O)=O + [H] | 92.1 |
| C-C | CC[CH]CC(=O)OC + CS(=O)(=O)CN[C]=O | 90.1 |
| C-O | CCC(CC([O])=O)C(=O)NCS(C)(=O)=O + [CH3] | 89.1 |
| C-C | [CH3] + [CH2]C(CC(=O)OC)C(=O)NCS(C)(=O)=O | 87.7 |
| C-C | [CH2]C + COC(=O)C[CH]C(=O)NCS(C)(=O)=O | 83.4 |
| C-C | CC[CH]C(=O)NCS(C)(=O)=O + [CH2]C(=O)OC | 80.6 |
| C-S | CCC(CC(=O)OC)C(=O)NC[S](=O)=O + [CH3] | 72.0 |
| C-S | [CH2]NC(=O)C(CC)CC(=O)OC + C[S](=O)=O | 65.8 |

CCC(CC(F)(F)F)C(=O)NCc1ccccc1

| bond | radicals formed | enthalpy of homolysis (kcal/mol) |
| --- | --- | --- |
| C-F | CCC(C[C](F)F)C(=O)NCc1ccccc1 + [F] | 126.5 |
| C-H | CCC(CC(F)(F)F)C(=O)NCc1c[c]ccc1 + [H] | 112.7 |
| C-H | CCC(CC(F)(F)F)C(=O)NCc1[c]cccc1 + [H] | 112.4 |
| C-H | CCC(CC(F)(F)F)C(=O)NCc1cc[c]cc1 + [H] | 111.7 |
| N-H | CCC(CC(F)(F)F)C(=O)[N]Cc1ccccc1 + [H] | 107.9 |
| C-H | CCC([CH]C(F)(F)F)C(=O)NCc1ccccc1 + [H] | 102.0 |
| C-H | [CH2]CC(CC(F)(F)F)C(=O)NCc1ccccc1 + [H] | 100.9 |
| C-C | [CH2]C(CC)C(=O)NCc1ccccc1 + F[C](F)F | 100.8 |
| C-N | CCC([C]=O)CC(F)(F)F + [NH]Cc1ccccc1 | 98.8 |
| C-H | C[CH]C(CC(F)(F)F)C(=O)NCc1ccccc1 + [H] | 98.5 |
| C-C | [CH2]NC(=O)C(CC)CC(F)(F)F + [c]1ccccc1 | 96.9 |
| C-H | CC[C](CC(F)(F)F)C(=O)NCc1ccccc1 + [H] | 94.2 |
| C-C | [CH3] + [CH2]C(CC(F)(F)F)C(=O)NCc1ccccc1 | 90.1 |
| C-C | CC[CH]CC(F)(F)F + O=[C]NCc1ccccc1 | 86.9 |
| C-C | CC[CH]C(=O)NCc1ccccc1 + [CH2]C(F)(F)F | 86.4 |
| C-N | CCC(CC(F)(F)F)C([NH])=O + [CH2]c1ccccc1 | 84.3 |
| C-C | [CH2]C + O=C([CH]CC(F)(F)F)NCc1ccccc1 | 83.4 |
| C-H | CCC(CC(F)(F)F)C(=O)N[CH]c1ccccc1 + [H] | 82.0 |

CCC(CC)C(=O)NCN(C)C

| bond | radicals formed | enthalpy of homolysis (kcal/mol) |
| --- | --- | --- |
| N-H | CCC(CC)C(=O)[N]CN(C)C + [H] | 107.2 |
| C-H | [CH2]CC(CC)C(=O)NCN(C)C + [H] | 101.0 |
| C-H | C[CH]C(CC)C(=O)NCN(C)C + [H] | 98.0 |
| C-N | CCC([C]=O)CC + CN(C)C[NH] | 97.3 |
| C-H | CCC(CC)C(=O)N[CH]N(C)C + [H] | 93.1 |
| C-H | CC[C](CC)C(=O)NCN(C)C + [H] | 93.0 |
| C-H | [CH2]N(C)CNC(=O)C(CC)CC + [H] | 92.1 |
| C-N | CCC(CC)C([NH])=O + [CH2]N(C)C | 90.0 |
| C-C | [CH3] + [CH2]C(CC)C(=O)NCN(C)C | 89.6 |
| C-C | CC[CH]CC + CN(C)CN[C]=O | 85.7 |
| C-C | [CH2]C + CC[CH]C(=O)NCN(C)C | 82.2 |
| C-N | CCC(CC)C(=O)NC[N]C + [CH3] | 79.8 |
| C-N | [CH2]NC(=O)C(CC)CC + C[N]C | 75.7 |

CCC(CN)C(=O)NCOC(C)=O

| bond | radicals formed | enthalpy of homolysis (kcal/mol) |
| --- | --- | --- |
| N-H | CCC(CN)C(=O)[N]COC(C)=O + [H] | 114.7 |
| C-H | [CH2]CC(CN)C(=O)NCOC(C)=O + [H] | 101.2 |
| N-H | CCC(C[NH])C(=O)NCOC(C)=O + [H] | 100.6 |
| C-O | CCC(CN)C(=O)NC[O] + C[C]=O | 100.4 |
| C-N | CCC([C]=O)CN + CC(=O)OC[NH] | 100.2 |
| C-N | CCC(CN)C([NH])=O + [CH2]OC(C)=O | 99.7 |
| C-H | C[CH]C(CN)C(=O)NCOC(C)=O + [H] | 99.0 |
| C-H | [CH2]C(=O)OCNC(=O)C(CC)CN + [H] | 98.5 |
| C-H | CCC(CN)C(=O)N[CH]OC(C)=O + [H] | 97.9 |
| C-C | CCC(CN)C(=O)NCO[C]=O + [CH3] | 93.9 |
| C-H | CCC([CH]N)C(=O)NCOC(C)=O + [H] | 92.4 |
| C-H | CC[C](CN)C(=O)NCOC(C)=O + [H] | 92.0 |
| C-C | [CH3] + [CH2]C(CN)C(=O)NCOC(C)=O | 89.8 |
| C-C | CC[CH]CN + CC(=O)OCN[C]=O | 89.4 |
| C-N | [CH2]C(CC)C(=O)NCOC(C)=O + [NH2] | 87.3 |
| C-O | [CH2]NC(=O)C(CC)CN + CC([O])=O | 85.0 |
| C-C | [CH2]C + CC(=O)OCNC(=O)[CH]CN | 83.8 |
| C-C | CC[CH]C(=O)NCOC(C)=O + [CH2]N | 77.3 |

CCC(CS)C(=O)NCC(C)(C)C

| bond | radicals formed | enthalpy of homolysis (kcal/mol) |
| --- | --- | --- |
| N-H | CCC(CS)C(=O)[N]CC(C)(C)C + [H] | 106.8 |
| C-H | [CH2]C(C)(C)CNC(=O)C(CC)CS + [H] | 102.3 |
| C-H | [CH2]CC(CS)C(=O)NCC(C)(C)C + [H] | 100.1 |
| C-H | C[CH]C(CS)C(=O)NCC(C)(C)C + [H] | 98.6 |
| C-N | CCC(CS)C([NH])=O + [CH2]C(C)(C)C | 97.7 |
| C-N | CCC([C]=O)CS + CC(C)(C)C[NH] | 96.9 |
| C-H | CCC(CS)C(=O)N[CH]C(C)(C)C + [H] | 94.0 |
| C-H | CCC([CH]S)C(=O)NCC(C)(C)C + [H] | 92.8 |
| C-H | CC[C](CS)C(=O)NCC(C)(C)C + [H] | 90.7 |
| C-C | [CH3] + [CH2]C(CS)C(=O)NCC(C)(C)C | 88.6 |
| C-C | CCC(CS)C(=O)NC[C](C)C + [CH3] | 88.3 |
| S-H | CCC(C[S])C(=O)NCC(C)(C)C + [H] | 85.8 |
| C-C | CC[CH]CS + CC(C)(C)CN[C]=O | 84.8 |
| C-C | [CH2]C + CC(C)(C)CNC(=O)[CH]CS | 80.6 |
| C-C | [CH2]NC(=O)C(CC)CS + C[C](C)C | 79.4 |
| C-C | CC[CH]C(=O)NCC(C)(C)C + [CH2]S | 76.9 |
| C-S | [CH2]C(CC)C(=O)NCC(C)(C)C + [SH] | 74.3 |

CCC(CSC)C(=O)NCN

| bond | radicals formed | enthalpy of homolysis (kcal/mol) |
| --- | --- | --- |
| N-H | CCC(CSC)C(=O)[N]CN + [H] | 107.6 |
| N-H | CCC(CSC)C(=O)NC[NH] + [H] | 101.8 |
| C-H | [CH2]CC(CSC)C(=O)NCN + [H] | 101.7 |
| C-H | C[CH]C(CSC)C(=O)NCN + [H] | 98.4 |
| C-N | CCC([C]=O)CSC + [NH]CN | 97.1 |
| C-H | [CH2]SCC(CC)C(=O)NCN + [H] | 95.3 |
| C-H | CCC(CSC)C(=O)N[CH]N + [H] | 93.8 |
| C-N | CCC(CSC)C([NH])=O + [CH2]N | 92.6 |
| C-H | CCC([CH]SC)C(=O)NCN + [H] | 91.6 |
| C-C | [CH3] + [CH2]C(CSC)C(=O)NCN | 90.6 |
| C-H | CC[C](CSC)C(=O)NCN + [H] | 90.2 |
| C-C | CC[CH]CSC + NCN[C]=O | 85.1 |
| C-N | [CH2]NC(=O)C(CC)CSC + [NH2] | 82.8 |
| C-C | [CH2]C + CSC[CH]C(=O)NCN | 80.4 |
| C-C | CC[CH]C(=O)NCN + [CH2]SC | 76.6 |
| C-S | [CH2]C(CC)C(=O)NCN + C[S] | 73.9 |
| C-S | CCC(C[S])C(=O)NCN + [CH3] | 73.9 |

CCC(S)C(=O)NCS

| bond | radicals formed | enthalpy of homolysis (kcal/mol) |
| --- | --- | --- |
| N-H | CCC(S)C(=O)[N]CS + [H] | 109.1 |
| C-H | [CH2]CC(S)C(=O)NCS + [H] | 101.7 |
| C-H | C[CH]C(S)C(=O)NCS + [H] | 98.8 |
| C-N | CCC(S)[C]=O + [NH]CS | 97.8 |
| C-H | CCC(S)C(=O)N[CH]S + [H] | 92.0 |
| C-N | CCC(S)C([NH])=O + [CH2]S | 90.9 |
| C-C | [CH3] + [CH2]C(S)C(=O)NCS | 90.5 |
| C-H | CC[C](S)C(=O)NCS + [H] | 88.9 |
| S-H | CCC(S)C(=O)NC[S] + [H] | 88.5 |
| S-H | CCC([S])C(=O)NCS + [H] | 87.0 |
| C-C | CC[CH]S + O=[C]NCS | 83.0 |
| C-C | [CH2]C + O=C([CH]S)NCS | 78.8 |
| C-S | [CH2]NC(=O)C(S)CC + [SH] | 69.0 |
| C-S | CC[CH]C(=O)NCS + [SH] | 68.6 |

CCC(SC)C(=O)NCCl

| bond | radicals formed | enthalpy of homolysis (kcal/mol) |
| --- | --- | --- |
| N-H | CCC(SC)C(=O)[N]CCl + [H] | 110.8 |
| C-H | [CH2]CC(SC)C(=O)NCCl + [H] | 101.7 |
| C-H | C[CH]C(SC)C(=O)NCCl + [H] | 98.4 |
| C-N | CCC([C]=O)SC + [NH]CCl | 97.8 |
| C-H | CCC(SC)C(=O)N[CH]Cl + [H] | 97.3 |
| C-N | CCC(SC)C([NH])=O + [CH2]Cl | 95.9 |
| C-H | [CH2]SC(CC)C(=O)NCCl + [H] | 95.3 |
| C-C | [CH3] + [CH2]C(SC)C(=O)NCCl | 90.0 |
| C-H | CC[C](SC)C(=O)NCCl + [H] | 87.1 |
| C-C | CC[CH]SC + O=[C]NCCl | 83.9 |
| C-C | [CH2]C + CS[CH]C(=O)NCCl | 79.1 |
| C-Cl | [CH2]NC(=O)C(CC)SC + [Cl] | 78.4 |
| C-S | CCC([S])C(=O)NCCl + [CH3] | 76.0 |
| C-S | CC[CH]C(=O)NCCl + C[S] | 68.4 |